Bonds broken and formed (computed, gas phase, 298.15 K, bond dissociation enthalpies in kcal/mol, ±0.5 kcal/mol):

COC(=O)C1CCCC(C)O1 + ammonia (N) → COC(=O)C1CCCC(N)O1 + methane (C)
Broken: C-C in COC(=O)C1CCCC(C)O1 89.1, N-H in ammonia (N) 107.2
Formed: C-N in COC(=O)C1CCCC(N)O1 90.6, C-H in methane (C) 104.7
ΔH = 196.3 - 195.3 = 1.0 kcal/mol

COC(=O)C1CCCC(N)O1 + ammonia (N) → hydrazine (NN) + COC(=O)C1CCCCO1
Broken: N-C in COC(=O)C1CCCC(N)O1 90.6, N-H in ammonia (N) 107.2
Formed: N-N in hydrazine (NN) 65.4, C-H in COC(=O)C1CCCCO1 96.3
ΔH = 197.8 - 161.7 = 36.1 kcal/mol